# Calculated conformers (gas phase, atoms numbered as in the SMILES, hydrogens last, from a machine-learned potential, ±0.4 kJ/mol)

## O=C1OC[C@H]([C@@H]2CO2)[C@H]1F

| conformer | shape | energy above the lowest (kJ/mol) |
| --- | --- | --- |
| 1 | C4-C5-C6-C7 147° | 0.00 |
| 2 | C4-C5-C6-C7 -72° | 10.22 |

## O=C1OC[C@H]([C@@H]2CO2)[C@H]1O

| conformer | shape | energy above the lowest (kJ/mol) |
| --- | --- | --- |
| 1 | C4-C5-C6-C7 23°; C5-C9-O10-H18 145° | 0.00 |
| 2 | C4-C5-C6-C7 147°; C5-C9-O10-H18 143° | 0.09 |
| 3 | C4-C5-C6-C7 145°; C5-C9-O10-H18 169° | 9.90 |
| 4 | C4-C5-C6-C7 -90°; C5-C9-O10-H18 172° | 10.07 |
| 5 | C4-C5-C6-C7 -73°; C5-C9-O10-H18 146° | 13.60 |

## O=C1OC[C@H]([C@@H]2CO2)[C@@H]1O

| conformer | shape | energy above the lowest (kJ/mol) |
| --- | --- | --- |
| 1 | C4-C5-C6-C7 144°; C5-C9-O10-H18 -143° | 0.00 |
| 2 | C4-C5-C6-C7 45°; C5-C9-O10-H18 -138°; hydrogen bond O10-H···O1 2.29 Å | 5.58 |
| 3 | C4-C5-C6-C7 143°; C5-C9-O10-H18 -168° | 7.50 |
| 4 | C4-C5-C6-C7 -13°; C5-C9-O10-H18 -79°; hydrogen bond O10-H···O8 2.20 Å | 12.82 |
| 5 | C4-C5-C6-C7 -57°; C5-C9-O10-H18 69°; hydrogen bond O10-H···O8 2.06 Å | 19.38 |